Geometry (calculated, isolated molecules, Å, at the energy minimum)

C=C(CO/C=C/NC(C)=O)c1ccncc1, C12H14N2O2:

30
C=C(CO/C=C/NC(C)=O)c1ccncc1
C -0.3823 -1.3581 1.0034
H -0.2079 2.5161 -3.7314
C 0.0405 2.1745 1.2798
O -2.9791 -0.9583 1.8294
H -0.7764 2.1688 -1.3530
C 0.5566 2.2061 -3.0306
O 1.9450 -0.8062 0.6902
C 0.2393 2.0224 -1.6921
H 3.3200 1.0577 -0.7118
C 1.7642 0.4139 1.3906
H 1.0800 -2.4640 -0.0609
H -0.6705 -0.4879 1.5674
C 2.7207 1.6123 -2.6882
H -1.2698 -3.1151 0.3071
H 1.3112 0.2283 2.3684
C -3.7177 -3.0693 0.9766
C -2.7029 -1.9858 1.2381
N 1.7755 2.0120 -3.5418
N -1.4411 -2.2508 0.7879
H -3.4066 -3.7636 0.1986
H -0.1783 2.0025 2.3251
H 3.7041 1.4508 -3.1108
H 2.7759 0.7851 1.5500
C 0.8432 -1.5860 0.5244
C 0.9480 1.4338 0.6359
C 2.5044 1.3967 -1.3334
H -0.4940 2.9731 0.7864
H -4.6578 -2.6036 0.6968
H -3.8786 -3.6246 1.8994
C 1.2346 1.6192 -0.8016

Rotational constants (GHz): 0.885, 0.270, 0.254

C=C(CO/C=C\NC(C)=O)c1ccncc1, C12H14N2O2:

30
C=C(CO/C=C\NC(C)=O)c1ccncc1
C 0.2198 -1.3873 -2.1699
C -1.8250 2.0919 -0.8492
H -1.2608 -1.8177 1.2886
H 1.8645 -1.8044 3.3766
H 0.5838 -2.8212 2.5133
C -0.7981 -1.7152 0.3174
C -0.3572 1.9501 1.0663
C 1.2680 -1.9849 2.4930
H -0.9918 2.0392 -2.8432
O 1.8262 1.1077 0.8517
C -1.5625 -1.8439 -0.8355
C 1.3955 -1.2135 1.4097
H -1.1621 2.3798 1.6392
N -1.0799 -1.6832 -2.0702
C 0.5548 -1.4023 0.2084
H 3.2256 -0.3217 0.6974
O -2.7559 2.5051 -0.1858
H -2.1417 0.7532 -2.4764
C -1.9221 1.8105 -2.3258
C 0.7939 1.5824 1.6289
C 1.0644 -1.2290 -1.0795
H 2.8018 0.0797 2.3675
H -2.7310 2.4026 -2.7404
C 2.3972 -0.0901 1.3659
H 2.1027 -0.9749 -1.2402
H 0.6020 -1.2627 -3.1752
H 0.9787 1.6756 2.6907
N -0.5977 1.8272 -0.2961
H -2.6183 -2.0713 -0.7636
H 0.1254 1.4183 -0.8636

Rotational constants (GHz): 0.687, 0.492, 0.356